**Reaction energies, calculated (isolated molecules, 298.15 K, machine-learned potential, ±0.7 kcal/mol)**

reaction	ΔH (kcal/mol)
C#CCC(CN)CCc1ccccc1 + methane, C ⇌ C#CCC(CC)CN + toluene, Cc1ccccc1	2.8
C#CCC(CN)CCc1ccccc1 + chlorine, ClCl ⇌ C#CCC(CN)CCc1ccccc1Cl + hydrogen chloride, Cl	-29.9
C#CCC(CN)CCc1ccccc1 + hydrogen, [H][H] ⇌ C=CCC(CN)CCc1ccccc1	-39.4
C#CCC(CN)CCc1ccccc1 + methane, C ⇌ ethylacetylene, C#CCC + NCCCCc1ccccc1	4.8
C#CCC(CN)CCc1ccccc1 + chlorine, ClCl ⇌ C#CCC(CN)CCc1ccc(Cl)cc1 + hydrogen chloride, Cl	-30.2
C#CCC(CN)CCc1ccccc1 + nitric acid, O[N+](=O)[O-] ⇌ C#CCC(CN)CCc1ccc([N+](=O)[O-])cc1 + water, O	-31.0
C#CCC(CN)CCc1ccccc1 + nitric acid, O[N+](=O)[O-] ⇌ C#CCC(CN)CCc1ccccc1[N+](=O)[O-] + water, O	-29.2
C#CCC(CN)CCc1ccccc1 + chlorine, ClCl ⇌ C#CCC(CN)CC(Cl)c1ccccc1 + hydrogen chloride, Cl	-30.1
CC(=O)C1CCC(C(C)=O)C1 + hydrogen, [H][H] ⇌ CC(=O)C1CCC(C(C)O)C1	-13.0
CC(=O)C1CCC(C(C)=O)C1 + chlorine, ClCl ⇌ CC(=O)C1CCC(C(C)=O)C1Cl + hydrogen chloride, Cl	-30.2
CC(=O)C1CCC(C(C)=O)C1 + hydroxylamine, NO ⇌ CC(=O)C1CCC(C(C)=NO)C1 + water, O	-10.7
CC(=O)C1CCC(C(C)=O)C1 + chlorine, ClCl ⇌ CC(=O)C1CCC(C(=O)CCl)C1 + hydrogen chloride, Cl	-25.9
CC(=O)C1CCC(C(C)=O)C1 + water, O ⇌ CC(=O)C1CCC(C(C)(O)O)C1	-7.6
CC(=O)C1CCC(C(C)=O)C1 + hydrogen cyanide, C#N ⇌ CC(=O)C1CCC(C(C)(O)C#N)C1	-10.7
CC(=O)C1CCC(C(C)=O)C1 + methane, C ⇌ ethane, CC + CC(=O)C1CCC(C=O)C1	10.0
CC(=O)C1CCC(C(C)=O)C1 + methylamine, CN ⇌ CN=C(C)C1CCC(C(C)=O)C1 + water, O	-0.6
Nc1cccc(C(=O)CCl)c1 + chlorine, ClCl ⇌ Nc1cccc(C(=O)CCl)c1Cl + hydrogen chloride, Cl	-26.4
Nc1cccc(C(=O)CCl)c1 + hydroxylamine, NO ⇌ Nc1cccc(C(CCl)=NO)c1 + water, O	-10.7
Nc1cccc(C(=O)CCl)c1 + chlorine, ClCl ⇌ Nc1cc(Cl)cc(C(=O)CCl)c1 + hydrogen chloride, Cl	-29.0
Nc1cccc(C(=O)CCl)c1 + hydrogen, [H][H] ⇌ Nc1cccc(C(O)CCl)c1	-17.0
Nc1cccc(C(=O)CCl)c1 + methane, C ⇌ CC(=O)c1cccc(N)c1 + chloromethane, CCl	0.0
Nc1cccc(C(=O)CCl)c1 + water, O ⇌ Nc1cccc(C(=O)CO)c1 + hydrogen chloride, Cl	0.5
Nc1cccc(C(=O)CCl)c1 + methane, C ⇌ chloroethane, CCCl + Nc1cccc(C=O)c1	3.8
Nc1cccc(C(=O)CCl)c1 + methylamine, CN ⇌ CN=C(CCl)c1cccc(N)c1 + water, O	-1.2
O=C(CCO)c1cccc(C2CC2)c1 + methanol, CO ⇌ COC(O)(CCO)c1cccc(C2CC2)c1	-5.6
O=C(CCO)c1cccc(C2CC2)c1 + chlorine, ClCl ⇌ O=C(CCO)c1ccc(Cl)c(C2CC2)c1 + hydrogen chloride, Cl	-28.9
O=C(CCO)c1cccc(C2CC2)c1 ⇌ O=CCC(=O)c1cccc(C2CC2)c1 + hydrogen, [H][H]	20.8
O=C(CCO)c1cccc(C2CC2)c1 + nitric acid, O[N+](=O)[O-] ⇌ O=C(CCO)c1cc(C2CC2)ccc1[N+](=O)[O-] + water, O	-24.1
O=C(CCO)c1cccc(C2CC2)c1 + methane, C ⇌ Cc1cccc(C2CC2)c1 + O=CCCO	11.1
O=C(CCO)c1cccc(C2CC2)c1 + chlorine, ClCl ⇌ O=C(CCO)c1cc(Cl)cc(C2CC2)c1 + hydrogen chloride, Cl	-28.1
O=C(CCO)c1cccc(C2CC2)c1 + hydrogen, [H][H] ⇌ CC(C)c1cccc(C(=O)CCO)c1	-36.6
O=C(CCO)c1cccc(C2CC2)c1 + hydroxylamine, NO ⇌ OCCC(=NO)c1cccc(C2CC2)c1 + water, O	-7.4